## Isomers of C9H12O3S, computed (isolated molecules, 298.15 K, ±0.6 kcal/mol)

isomer: enthalpy above the lowest of these (kcal/mol)
CS(=O)(=O)c1ccc(C2CCC2)o1: 39.2
CCc1cc(S(C)(=O)=O)ccc1O: 0.0
COCc1cccc(S(C)(=O)=O)c1: 17.7